Conformers (computed, isolated molecules, atoms numbered as in the SMILES, hydrogens last, ±0.1 kcal/mol)

CC(=O)C[C@H](C=O)CC(N)=O:

conformer: shape, relative energy (kcal/mol)
1: C1-C2-C4-C5 153°; C2-C4-C5-C6 50°; C4-C5-C6-O7 -142°; C4-C5-C8-C9 53°; C5-C8-C9-N10 94°; hydrogen bond N10-H···O7 2.22 Å, 0.00
2: C1-C2-C4-C5 -150°; C2-C4-C5-C6 -169°; C4-C5-C6-O7 -127°; C4-C5-C8-C9 45°; C5-C8-C9-N10 91°; hydrogen bond N10-H···O7 2.20 Å, 0.56
3: C1-C2-C4-C5 -178°; C2-C4-C5-C6 -73°; C4-C5-C6-O7 -130°; C4-C5-C8-C9 47°; C5-C8-C9-N10 88°; hydrogen bond N10-H···O7 2.15 Å, 2.19
4: C1-C2-C4-C5 95°; C2-C4-C5-C6 -173°; C4-C5-C6-O7 15°; C4-C5-C8-C9 61°; C5-C8-C9-N10 -106°; hydrogen bond N10-H···O3 2.16 Å, 2.45
5: C1-C2-C4-C5 -180°; C2-C4-C5-C6 -163°; C4-C5-C6-O7 28°; C4-C5-C8-C9 64°; C5-C8-C9-N10 -154°, 2.68

CC(=O)C[C@H](C=O)CC1CC1:

1: C1-C2-C4-C5 154°; C2-C4-C5-C6 -64°; C4-C5-C6-O7 -7°; C4-C5-C8-C9 -64°; C5-C8-C9-C10 162°, 0.00
2: C1-C2-C4-C5 154°; C2-C4-C5-C6 -64°; C4-C5-C6-O7 -7°; C4-C5-C8-C9 -66°; C5-C8-C9-C10 -80°, 0.07
3: C1-C2-C4-C5 -161°; C2-C4-C5-C6 -150°; C4-C5-C6-O7 3°; C4-C5-C8-C9 -60°; C5-C8-C9-C10 162°, 0.25
4: C1-C2-C4-C5 159°; C2-C4-C5-C6 -64°; C4-C5-C6-O7 -14°; C4-C5-C8-C9 -175°; C5-C8-C9-C10 148°, 0.72
5: C1-C2-C4-C5 -170°; C2-C4-C5-C6 -165°; C4-C5-C6-O7 3°; C4-C5-C8-C9 58°; C5-C8-C9-C10 152°, 0.77

CC(=O)C[C@H](C=O)C[C@H]1CO1:

1: C1-C2-C4-C5 -156°; C2-C4-C5-C6 -170°; C4-C5-C6-O7 -126°; C4-C5-C8-C9 50°; C5-C8-C9-C10 -146°, 0.00
2: C1-C2-C4-C5 157°; C2-C4-C5-C6 50°; C4-C5-C6-O7 -146°; C4-C5-C8-C9 56°; C5-C8-C9-C10 -147°, 0.58
3: C1-C2-C4-C5 159°; C2-C4-C5-C6 -67°; C4-C5-C6-O7 -7°; C4-C5-C8-C9 55°; C5-C8-C9-C10 -151°, 1.32
4: C1-C2-C4-C5 147°; C2-C4-C5-C6 -64°; C4-C5-C6-O7 -5°; C4-C5-C8-C9 -173°; C5-C8-C9-C10 -148°, 1.64
5: C1-C2-C4-C5 -133°; C2-C4-C5-C6 64°; C4-C5-C6-O7 -3°; C4-C5-C8-C9 -53°; C5-C8-C9-C10 -130°, 2.01

CC(=O)C[C@H](C=O)C[C@@H]1CO1:

1: C1-C2-C4-C5 -160°; C2-C4-C5-C6 -151°; C4-C5-C6-O7 5°; C4-C5-C8-C9 -58°; C5-C8-C9-C10 149°, 0.00
2: C1-C2-C4-C5 154°; C2-C4-C5-C6 65°; C4-C5-C6-O7 -154°; C4-C5-C8-C9 -55°; C5-C8-C9-C10 146°, 0.28
3: C1-C2-C4-C5 160°; C2-C4-C5-C6 65°; C4-C5-C6-O7 52°; C4-C5-C8-C9 -54°; C5-C8-C9-C10 147°, 0.44
4: C1-C2-C4-C5 153°; C2-C4-C5-C6 -66°; C4-C5-C6-O7 -5°; C4-C5-C8-C9 -67°; C5-C8-C9-C10 150°, 0.64
5: C1-C2-C4-C5 144°; C2-C4-C5-C6 -69°; C4-C5-C6-O7 7°; C4-C5-C8-C9 58°; C5-C8-C9-C10 138°, 1.25

CC(=O)C[C@H](C=O)CCCO:

1: C1-C2-C4-C5 -166°; C2-C4-C5-C6 -165°; C4-C5-C6-O7 0°; C4-C5-C8-C9 49°; C5-C8-C9-C10 55°, 0.00
2: C1-C2-C4-C5 155°; C2-C4-C5-C6 -64°; C4-C5-C6-O7 -7°; C4-C5-C8-C9 -67°; C5-C8-C9-C10 -175°, 0.20
3: C1-C2-C4-C5 -174°; C2-C4-C5-C6 -75°; C4-C5-C6-O7 -127°; C4-C5-C8-C9 -60°; C5-C8-C9-C10 -54°, 1.42
4: C1-C2-C4-C5 -167°; C2-C4-C5-C6 -161°; C4-C5-C6-O7 -126°; C4-C5-C8-C9 -142°; C5-C8-C9-C10 -79°; hydrogen bond O11-H···O7 2.07 Å, 1.49
5: C1-C2-C4-C5 164°; C2-C4-C5-C6 -71°; C4-C5-C6-O7 -10°; C4-C5-C8-C9 80°; C5-C8-C9-C10 -58°, 1.60

CC(=O)C[C@H](C=O)CNC(C)=O:

1: C1-C2-C4-C5 160°; C2-C4-C5-C6 50°; C4-C5-C6-O7 -145°; C4-C5-C8-N9 73°; C5-C8-N9-C10 -86°, 0.00
2: C1-C2-C4-C5 -120°; C2-C4-C5-C6 74°; C4-C5-C6-O7 -6°; C4-C5-C8-N9 -50°; C5-C8-N9-C10 -75°, 2.74
3: C1-C2-C4-C5 -172°; C2-C4-C5-C6 -61°; C4-C5-C6-O7 -55°; C4-C5-C8-N9 56°; C5-C8-N9-C10 -101°, 2.96
4: C1-C2-C4-C5 -177°; C2-C4-C5-C6 -70°; C4-C5-C6-O7 -122°; C4-C5-C8-N9 -172°; C5-C8-N9-C10 82°, 3.33